# Heats of reaction, computed (isolated molecules, 298.15 K, machine-learned potential, ±3 kJ/mol)

| reaction | ΔH (kJ/mol) | Gibbs energy of reaction (kJ/mol) |
| --- | --- | --- |
| CC(=O)NC(Cl)C(=O)NCC(N)=O + Cl = CC(=O)NCC(=O)NCC(N)=O + ClCl | 116 | 119 |
| CC(=O)NCC(=O)O + NCC(N)=O = CC(=O)NCC(=O)NCC(N)=O + O | -32 | -20 |
| CCCCNC(=O)CNC(C)=O = CC(=O)NCC(=O)NCC1CC1 + [H][H] | 151 | 121 |
| CC(=O)NCC(=O)O + NCC1CC1 = CC(=O)NCC(=O)NCC1CC1 + O | -36 | -23 |
| CC(=O)NCC(=O)O + NCCc1ccccc1 = CC(=O)NCC(=O)NCCc1ccccc1 + O | -42 | -26 |
| CC + O=CNCC(=O)NCCc1ccccc1 = CC(=O)NCC(=O)NCCc1ccccc1 + C | -44 | -36 |
| CC(=O)O + NCC(=O)NCF = CC(=O)NCC(=O)NCF + O | -24 | -17 |
| CCNC(C)=O + O=CNCF = CC(=O)NCC(=O)NCF + C | -46 | -33 |